Reaction energies (computed, gas phase, 298.15 K, machine-learned potential, ±3 kJ/mol):

{"reaction": "N#CCCCCF + ClCl (chlorine) -> N#CCC(Cl)CCF + Cl (hydrogen chloride)", "type": "chlorination of a saturated carbon", "reaction_enthalpy_kj_per_mol": -122.1, "delta_g_kj_per_mol": -119.0}
{"reaction": "CS(=O)(=O)C1CCC(=O)C(C(F)(F)F)C1 + [H][H] (hydrogen) -> CS(=O)(=O)C1CCC(O)C(C(F)(F)F)C1", "type": "hydrogenation of the C=O bond", "reaction_enthalpy_kj_per_mol": -78.1, "delta_g_kj_per_mol": -41.5}